Distorted molecules: calculated positions (Å), relaxed positions (Å), forces (eV/Å, ±0.009) and work on the way back, half of force times distance (eV); atoms in the order of the SMILES, hydrogens last

CO/C=C/c1cccc(C2CCC2)c1

atom x y z x0 y0 z0 Fx Fy Fz work
C1 -1.85 -4.66 -0.73 -1.77 -4.56 -0.67 6.37 6.37 3.40 0.68
O2 -2.65 -3.67 -1.21 -2.74 -3.68 -1.21 -3.89 1.70 -2.82 0.17
C3 -2.37 -2.27 -1.34 -2.39 -2.37 -1.26 4.98 -6.70 3.04 0.41
C4 -1.18 -1.83 -0.92 -1.25 -1.82 -0.84 1.17 -1.55 2.53 0.05
C5 -0.90 -0.43 -0.85 -0.96 -0.38 -0.93 -3.78 1.19 -4.26 0.31
C6 -1.60 0.37 -1.78 -1.61 0.47 -1.83 3.31 5.53 1.16 0.23
C7 -1.25 1.90 -1.92 -1.31 1.82 -1.87 -2.26 -9.63 1.10 0.48
C8 -0.43 2.33 -1.07 -0.34 2.35 -1.02 7.57 3.87 6.11 0.53
C9 0.33 1.55 -0.05 0.34 1.52 -0.13 -2.51 -2.44 -0.78 0.06
C10 1.39 2.02 0.92 1.39 2.08 0.79 -3.79 7.93 -5.46 0.59
C11 2.73 1.59 0.90 2.78 1.40 0.89 -1.98 -8.28 3.80 0.72
C12 2.65 1.80 2.43 2.79 1.74 2.40 9.91 0.25 0.74 0.68
C13 1.29 1.97 2.37 1.25 1.87 2.32 -5.98 -4.21 0.97 0.31
C14 -0.08 0.18 0.01 0.02 0.16 -0.10 4.29 0.37 2.38 0.08
H15 -2.06 -5.65 -0.71 -2.19 -5.55 -0.73 -1.74 -2.29 -0.44 0.00
H16 -0.79 -4.46 -1.16 -0.84 -4.51 -1.25 -1.35 -1.06 0.19 0.05
H17 -1.63 -4.18 0.34 -1.55 -4.30 0.37 -0.17 -2.15 -1.17 0.10
H18 -3.18 -1.89 -1.73 -3.19 -1.79 -1.69 -3.77 2.54 -2.01 0.11
H19 -0.44 -2.52 -0.27 -0.49 -2.43 -0.37 -1.88 1.36 -1.85 0.20
H20 -2.34 0.22 -2.45 -2.35 0.07 -2.52 -2.15 -1.94 -1.93 0.22
H21 -1.77 2.47 -2.51 -1.82 2.47 -2.57 -2.70 2.86 -3.49 0.17
H22 -0.05 3.39 -1.06 -0.10 3.40 -1.06 -0.73 -0.83 -0.19 0.01
H23 1.55 3.23 0.57 1.52 3.14 0.58 -0.84 -2.38 1.08 0.13
H24 2.59 0.40 0.71 2.70 0.33 0.73 0.59 1.93 0.67 -0.03
H25 3.50 1.76 0.36 3.57 1.80 0.26 4.37 2.27 -3.56 0.38
H26 3.33 1.11 3.04 3.20 1.00 3.08 -1.77 0.71 -0.36 0.07
H27 3.16 2.78 2.55 3.26 2.70 2.58 -0.17 -0.03 0.30 0.00
H28 0.81 2.69 2.95 0.77 2.66 2.89 -0.92 1.11 0.72 -0.02
H29 0.82 0.93 2.54 0.76 0.92 2.54 0.15 1.42 0.29 -0.01
H30 0.43 -0.67 0.61 0.53 -0.49 0.59 -0.31 2.06 -0.15 0.17

Sum of the work: 6.84 eV. Energy above the relaxed shape: 6.96 eV

CC=C=CCOC

atom x y z x0 y0 z0 Fx Fy Fz work
C1 0.36 2.29 1.51 0.36 2.29 1.51 -0.75 0.38 -3.31 0.00
C2 0.05 0.89 1.95 0.05 0.89 1.95 -0.06 0.05 -0.25 0.00
C3 -0.46 -0.03 1.17 -0.46 -0.03 1.17 -0.01 -0.05 0.00 0.00
C4 -0.93 -0.96 0.38 -0.93 -0.96 0.38 0.01 0.02 0.03 0.00
C5 -0.05 -1.89 -0.42 -0.05 -1.89 -0.42 0.00 0.01 -0.03 0.00
O6 -0.29 -1.81 -1.81 -0.29 -1.81 -1.81 -0.01 -0.02 0.01 0.00
C7 0.16 -0.59 -2.35 0.16 -0.59 -2.35 0.01 0.04 0.03 0.00
H8 -0.20 3.02 2.10 -0.20 3.02 2.10 -0.08 0.04 -0.17 0.00
H9 1.42 2.51 1.65 1.42 2.51 1.65 -0.04 0.02 -0.19 0.00
H10 0.07 2.46 0.25 0.11 2.43 0.46 0.91 -0.50 3.87 0.43
H11 0.25 0.63 2.98 0.25 0.63 2.98 0.02 0.04 0.03 0.00
H12 -2.00 -1.08 0.27 -2.00 -1.08 0.27 0.00 0.00 0.00 0.00
H13 -0.27 -2.92 -0.15 -0.27 -2.92 -0.15 0.00 0.00 0.00 0.00
H14 1.00 -1.68 -0.19 1.00 -1.68 -0.19 0.01 0.00 0.01 0.00
H15 -0.02 -0.63 -3.42 -0.02 -0.63 -3.42 0.00 -0.01 -0.01 0.00
H16 -0.37 0.27 -1.93 -0.37 0.27 -1.93 0.01 -0.01 -0.01 0.00
H17 1.23 -0.45 -2.18 1.23 -0.45 -2.18 -0.01 0.00 0.00 0.00

Sum of the work: 0.43 eV. Energy above the relaxed shape: 0.54 eV